Tautomers (calculated, isolated molecules, 298.15 K, ±0.009 to 0.04 eV)

tautomer A: tautomer B; ΔH (A to B) (eV); ΔG (A to B) (eV)
O=C(Nc1cccnc1)Nc1cnc(O)c(OC(F)(F)F)n1: O=C(Nc1cccnc1)Nc1c[nH]c(=O)c(OC(F)(F)F)n1; 0.202; 0.167
O=C(Nc1cccnc1)Nc1cnc(O)c(OC(F)(F)F)n1: OC(=Nc1cccnc1)N=c1cnc(O)c(OC(F)(F)F)[nH]1; 1.166; 1.180
O=C(Nc1cccnc1)Nc1cnc(O)c(OC(F)(F)F)n1: OC(=Nc1cnc(O)c(OC(F)(F)F)n1)Nc1cccnc1; 0.418; 0.431
O=C(Nc1cccnc1)Nc1cnc(O)c(OC(F)(F)F)n1: O=C(N=c1cnc(O)c(OC(F)(F)F)[nH]1)Nc1cccnc1; 0.615; 0.622
CC(=O)c1cc(N(C)C)ccc1C1CC1: C=C(O)c1cc(N(C)C)ccc1C1CC1; 0.496; 0.504
CC=C=O: CC#CO; 1.268; 1.222
CC(=O)c1ccc(Cc2ccccc2)cc1: C=C(O)c1ccc(Cc2ccccc2)cc1; 0.542; 0.560
CC(=O)c1ccc(Cc2ccccc2)cc1: CC(=O)C1C=CC(=Cc2ccccc2)C=C1; 1.183; 1.180
CC(=O)c1ccc(Cc2ccccc2)cc1: C=C(O)C1C=CC(=Cc2ccccc2)C=C1; 1.680; 1.689
CC(=O)c1ccc(Cc2ccccc2)cc1: CC(O)=c1ccc(=Cc2ccccc2)cc1; 1.149; 1.145
CC(=O)ON1CCN(O)CC1: C=C(O)ON1CCN(O)CC1; 0.982; 1.011
CC(=O)OC(CO)NC(=O)c1ccccc1: C=C(O)OC(CO)N=C(O)c1ccccc1; 1.655; 1.675
CC(=O)OC(CO)NC(=O)c1ccccc1: CC(=O)OC(CO)N=C(O)c1ccccc1; 0.439; 0.446
CC(=O)OC(CO)NC(=O)c1ccccc1: C=C(O)OC(CO)NC(=O)c1ccccc1; 1.188; 1.192